Calculated conformers of C#CC[C@@H]1C[N@@]1[SiH3] (isolated molecules, atoms numbered as in the SMILES, hydrogens last, machine-learned potential, ±0.1 kcal/mol)

| conformer | shape | relative energy (kcal/mol) |
| --- | --- | --- |
| 1 | C2-C3-C4-C5 -90° | 0.00 |
| 2 | C2-C3-C4-C5 152° | 0.25 |
| 3 | C2-C3-C4-C5 25° | 0.88 |